## Computed conformers (gas phase, atoms numbered as in the SMILES, hydrogens last, ±0.4 kJ/mol)

### O=C(N[C@H]1N[C@H]2[C@@H]3CCC[C@H]3N[C@H]2CO1)c1cc(Cl)sn1

conformer: shape, ΔE (kJ/mol)
- 1: O1-C2-N3-C4 -4°; C2-N3-C4-N5 74°; O1-C2-C16-C17 1°, 0.0
- 2: O1-C2-N3-C4 -6°; C2-N3-C4-N5 121°; O1-C2-C16-C17 1°, 2.8
- 3: O1-C2-N3-C4 -9°; C2-N3-C4-N5 137°; O1-C2-C16-C17 -1°, 2.9
- 4: O1-C2-N3-C4 6°; C2-N3-C4-N5 -53°; O1-C2-C16-C17 2°; hydrogen bond N5-H···O1 2.11 Å, 3.0
- 5: O1-C2-N3-C4 -7°; C2-N3-C4-N5 142°; O1-C2-C16-C17 -1°, 6.4

### O=C(N[C@H]1N[C@@H]2[C@H]3CCC[C@H]3N[C@@H]2CO1)c1cc(Cl)sn1

- 1: O1-C2-N3-C4 -9°; C2-N3-C4-N5 58°; O1-C2-C16-C17 -1°; N3 on C4 axial; C7 on C6 equatorial; N12 on C13 axial; hydrogen bond N5-H···O1 2.27 Å, 0.0
- 2: O1-C2-N3-C4 10°; C2-N3-C4-N5 -49°; O1-C2-C16-C17 2°; N3 on C4 equatorial; C7 on C6 axial; N12 on C13 equatorial; hydrogen bond N5-H···O1 2.06 Å, 8.9
- 3: O1-C2-N3-C4 -4°; C2-N3-C4-N5 100°; O1-C2-C16-C17 -2°; N3 on C4 equatorial; C7 on C6 axial; N12 on C13 equatorial, 9.0
- 4: O1-C2-N3-C4 -7°; C2-N3-C4-N5 126°; O1-C2-C16-C17 1°; N3 on C4 equatorial; C7 on C6 axial; N12 on C13 equatorial, 9.6
- 5: O1-C2-N3-C4 11°; C2-N3-C4-N5 -50°; O1-C2-C16-C17 2°; N3 on C4 equatorial; C7 on C6 axial; N12 on C13 equatorial; hydrogen bond N5-H···O1 2.06 Å, 17.3

### O=C(N[C@H]1N[C@H]2CC[C@@H]2S1)n1nccn1

- 1: O1-C2-N3-C4 13°; C2-N3-C4-N5 -60°; O1-C2-N11-N12 -176°; hydrogen bond N5-H···O1 2.18 Å, 0.0
- 2: O1-C2-N3-C4 -6°; C2-N3-C4-N5 164°; O1-C2-N11-N12 -2°, 6.1
- 3: O1-C2-N3-C4 1°; C2-N3-C4-N5 -62°; O1-C2-N11-N12 -178°, 16.6
- 4: O1-C2-N3-C4 157°; C2-N3-C4-N5 -165°; O1-C2-N11-N12 -19°, 27.5
- 5: O1-C2-N3-C4 -153°; C2-N3-C4-N5 38°; O1-C2-N11-N12 -156°, 30.8